**Isomers (computed, gas phase, 298.15 K, machine-learned potential, ±0.9 kJ/mol)**

C6H9FO2:

isomer,relative enthalpy (kJ/mol)
C#CCC[C@H](O)[C@@H](O)F,0
C#CCC[C@H](O)[C@H](O)F,6

C14H19F3N4:

isomer,relative enthalpy (kJ/mol)
FC(F)(F)c1cncc(CN[C@H]2C[C@H]3NCC[C@H]3CN2)c1,0
FC(F)(F)c1cncc(CN[C@H]2C[C@H]3NCC[C@@H]3CN2)c1,5
FC(F)(F)c1cncc(CN[C@H]2C[C@@H]3NCC[C@@H]3CN2)c1,6
FC(F)(F)c1cncc(CN[C@H]2C[C@@H]3NCC[C@H]3CN2)c1,10

C14H18O3:

isomer,relative enthalpy (kJ/mol)
C=C[C@H](O/C=C\CCO)c1ccc(OC)cc1,0
C=C[C@H](O/C=C/CCO)c1ccc(OC)cc1,1

C7H10O3:

isomer,relative enthalpy (kJ/mol)
O=C(O)[C@H]1C[C@@H]2COC[C@@H]21,0
O=C(O)[C@H]1C[C@H]2COC[C@H]21,2
O=C(O)[C@H]1C[C@H]2COC[C@@H]21,103
O=C(O)[C@H]1C[C@@H]2COC[C@H]21,107

C12H14ClNO:

isomer,relative enthalpy (kJ/mol)
Nc1ccc([C@H]2CC[C@H](CCl)C2=O)cc1,0
Nc1ccc([C@H]2CC[C@@H](CCl)C2=O)cc1,1

C9H11NO:

isomer,relative enthalpy (kJ/mol)
CC(=O)/C(=C\CC#N)C1CC1,0
CC(=O)/C(=C/CC#N)C1CC1,1

C8H15ClFNO2:

isomer,relative enthalpy (kJ/mol)
CN(C)CO[C@H]1C[C@@H](F)C[C@H](Cl)O1,0
CN(C)CO[C@H]1C[C@H](F)C[C@@H](Cl)O1,7
CN(C)CO[C@H]1C[C@H](F)C[C@H](Cl)O1,7
CN(C)CO[C@H]1C[C@@H](F)C[C@@H](Cl)O1,16

C5H7FO:

isomer,relative enthalpy (kJ/mol)
C=C[C@H](O)/C=C/F,0
C=C[C@H](O)/C=C\F,1